Geometry, computed (isolated molecules, Å, at the energy minimum)

**O=C(O)C/C=C/[C@@H]1C[C@@H]1Cc1ccccc1, C14H16O2**

Rotational constants (GHz): 0.627, 0.533, 0.339

32
O=C(O)C/C=C/[C@@H]1C[C@@H]1Cc1ccccc1 C14H16O2
O 1.710 -1.440 2.710
C 1.017 -0.460 2.608
O -0.319 -0.511 2.467
C 1.523 0.960 2.526
C 1.835 1.213 1.074
C 0.947 1.721 0.219
C 1.153 1.780 -1.237
C 0.349 2.719 -2.101
C 0.067 1.248 -2.157
C -1.221 0.708 -1.592
C -1.132 -0.649 -0.928
C -2.281 -1.193 -0.350
C -2.245 -2.420 0.300
C -1.048 -3.129 0.384
C 0.101 -2.598 -0.191
C 0.057 -1.368 -0.843
H -0.558 -1.439 2.324
H 0.753 1.642 2.878
H 2.410 1.046 3.148
H 2.789 0.847 0.710
H -0.015 2.048 0.601
H 2.167 1.584 -1.558
H 0.846 3.187 -2.937
H -0.380 3.341 -1.599
H 0.434 0.728 -3.033
H -1.624 1.417 -0.865
H -1.963 0.660 -2.394
H -3.213 -0.643 -0.404
H -3.147 -2.823 0.740
H -1.013 -4.084 0.889
H 1.038 -3.132 -0.117
H 0.962 -0.960 -1.268

**O=C(O)C/C=C/[C@@H]1C[C@H]1Cc1ccccc1, C14H16O2**

Rotational constants (GHz): 2.190, 0.137, 0.134

32
O=C(O)C/C=C/[C@@H]1C[C@H]1Cc1ccccc1 C14H16O2
O -4.634 3.232 1.898
C -3.652 3.769 2.334
O -3.696 4.635 3.370
C -2.246 3.611 1.816
C -2.117 2.511 0.814
C -1.252 1.504 0.943
C -1.087 0.409 -0.025
C -0.769 -0.981 0.485
C 0.279 -0.194 -0.234
C 0.711 -0.617 -1.619
C 1.751 -1.703 -1.567
C 1.409 -3.039 -1.768
C 2.365 -4.044 -1.664
C 3.682 -3.724 -1.354
C 4.036 -2.394 -1.152
C 3.078 -1.394 -1.260
H -4.624 4.698 3.627
H -1.973 4.578 1.384
H -1.580 3.457 2.665
H -2.776 2.551 -0.045
H -0.611 1.466 1.821
H -1.722 0.464 -0.901
H -0.678 -1.106 1.553
H -1.214 -1.815 -0.037
H 1.070 0.218 0.382
H -0.164 -0.971 -2.169
H 1.103 0.247 -2.159
H 0.385 -3.293 -2.012
H 2.083 -5.074 -1.829
H 4.426 -4.503 -1.274
H 5.059 -2.136 -0.914
H 3.360 -0.360 -1.106

**O=C(O)C/C=C/[C@@H]1C[C@H]1Cl, C7H9ClO2**

Rotational constants (GHz): 3.273, 0.361, 0.354

19
O=C(O)C/C=C/[C@@H]1C[C@H]1Cl C7H9ClO2
O 1.470 -0.438 -2.540
C 2.273 -0.138 -1.698
O 3.510 0.310 -1.996
C 2.068 -0.227 -0.208
C 0.639 -0.464 0.155
C -0.030 0.290 1.027
C -1.454 0.109 1.387
C -2.403 -0.680 0.521
C -2.502 0.809 0.570
Cl -3.868 1.549 1.384
H 3.573 0.315 -2.959
H 2.702 -1.050 0.136
H 2.459 0.678 0.255
H 0.148 -1.295 -0.335
H 0.479 1.119 1.509
H -1.671 0.087 2.447
H -2.035 -1.116 -0.395
H -3.177 -1.237 1.026
H -2.181 1.379 -0.287

**O=C(O)C/C=C/[C@@H]1C[C@@H]1F, C7H9FO2**

Rotational constants (GHz): 3.817, 0.459, 0.432

19
O=C(O)C/C=C/[C@@H]1C[C@@H]1F C7H9FO2
O 1.073 0.999 3.084
C 0.360 0.031 3.074
O -0.314 -0.388 4.166
C 0.116 -0.879 1.899
C 0.613 -0.305 0.612
C -0.145 -0.197 -0.479
C 0.336 0.356 -1.756
C -0.620 1.198 -2.597
C -0.232 -0.161 -3.041
F -1.184 -1.140 -2.959
H -0.085 0.226 4.875
H 0.625 -1.818 2.134
H -0.947 -1.111 1.851
H 1.641 0.036 0.597
H -1.176 -0.532 -0.452
H 1.380 0.635 -1.779
H -1.621 1.301 -2.206
H -0.230 2.051 -3.129
H 0.411 -0.304 -3.896

**O=C(O)C/C=C\[C@@H]1C[C@H]1F, C7H9FO2**

Rotational constants (GHz): 2.014, 0.848, 0.708

19
O=C(O)C/C=C\[C@@H]1C[C@H]1F C7H9FO2
O 1.466 0.260 1.978
C 1.700 -0.714 1.312
O 2.220 -1.844 1.833
C 1.428 -0.865 -0.164
C 1.277 0.445 -0.871
C 0.115 0.965 -1.271
C -1.219 0.352 -1.037
C -2.314 1.160 -0.356
C -1.669 0.022 0.345
F -2.406 -1.122 0.506
H 2.320 -1.684 2.780
H 2.238 -1.454 -0.596
H 0.524 -1.469 -0.251
H 2.188 0.996 -1.068
H 0.128 1.911 -1.800
H -1.586 -0.325 -1.798
H -3.322 1.006 -0.709
H -2.075 2.156 -0.015
H -1.012 0.204 1.183